Calculated electron affinities of radicals (gas phase, 298.15 K, from a machine-learned potential, ±0.5 kcal/mol)

radical: anion, electron affinity (kcal/mol)
- [NH]Cc1cccc(NCC=O)c1: [NH-]Cc1cccc(NCC=O)c1, 25.9
- NCc1cccc([N]CC=O)c1: NCc1cccc([N-]CC=O)c1, 50.6
- NCc1cccc(N[CH]C=O)c1: NCc1cccc(N[CH-]C=O)c1, 36.9